Calculated enthalpies of isomers (gas phase, 298.15 K):

C7H10ClNO (±0.2 kcal/mol)

isomer                        relative enthalpy (kcal/mol)
O=C1N[C@@H](Cl)[C@@H]1C1CCC1  0.0
O=C1N[C@@H](Cl)[C@H]1C1CCC1   0.5

C9H12O2S (±0.2 kcal/mol)

isomer                        relative enthalpy (kcal/mol)
CO[C@@H](c1ccccc1)[S@@](C)=O  0.0
CO[C@@H](c1ccccc1)[S@](C)=O   0.4

C9H10O3 (±0.5 kcal/mol)

isomer                         relative enthalpy (kcal/mol)
C=CC[C@@H](C(=O)O)c1ccco1      0.0
C#CCC(=O)CC(=O)CC(C)=O         27.9
C#CC[C@@H](C=O)/C=C/CC(=O)O    30.3
COOC(=O)Cc1ccccc1              40.7
C#CC[C@@H](O)[C@@H](O)c1ccco1  41.3

C16H29N3O5 (±0.3 kcal/mol)

isomer                                                           relative enthalpy (kcal/mol)
COC(=O)C[C@@H]1N[C@@](C[C@H](N)C(C)(C)C)(C(=O)O)CC[C@@H]1/C=N/O  0.0
COC(=O)C[C@@H]1N[C@@](C[C@H](N)C(C)(C)C)(C(=O)O)CC[C@H]1/C=N\O   0.4
COC(=O)C[C@@H]1N[C@@](C[C@H](N)C(C)(C)C)(C(=O)O)CC[C@@H]1/C=N\O  3.0
COC(=O)C[C@@H]1N[C@@](C[C@H](N)C(C)(C)C)(C(=O)O)CC[C@H]1/C=N/O   3.2

C13H15NO2 (±0.3 kcal/mol)

isomer                        relative enthalpy (kcal/mol)
COc1ccc(CC(=O)/N=C\C2CC2)cc1  0.0
COc1ccc(CC(=O)/N=C/C2CC2)cc1  0.3

C10H16BN3O4S3 (±0.3 kcal/mol)

isomer                                              relative enthalpy (kcal/mol)
O=S(=O)(Nc1nsnc1B(O)O)[C@@H]1CC[C@@H]2SCCC[C@H]21   0.0
O=S(=O)(Nc1nsnc1B(O)O)[C@@H]1CC[C@H]2SCCC[C@@H]12   0.9
O=S(=O)(Nc1nsnc1B(O)O)[C@@H]1CC[C@H]2SCCC[C@H]12    1.4
O=S(=O)(Nc1nsnc1B(O)O)[C@@H]1CC[C@@H]2SCCC[C@@H]21  3.1